Electron affinities of radicals, calculated (isolated molecules, 298.15 K, machine-learned potential, ±2 kJ/mol):

radical: anion; electron affinity (kJ/mol)
- [O]CC1CCCNCC1: [O-]CC1CCCNCC1; 189
- OCC1CCC[N]CC1: OCC1CCC[N-]CC1; 88
- [O]CC1CCCOC1: [O-]CC1CCCOC1; 197
- [O]CC1CCCS1: [O-]CC1CCCS1; 205
- [O]CC1CNC(NO)C1: [O-]CC1CNC(NO)C1; 253
- OCC1C[N]C(NO)C1: OCC1C[N-]C(NO)C1; 160
- OCC1CNC([N]O)C1: OCC1CNC([N-]O)C1; 83
- [O]NC1CC(CO)CN1: [O-]NC1CC(CO)CN1; 117
- [O]CC1COCC1Cl: [O-]CC1COCC1Cl; 238
- [O]CC=Cc1nnns1: [O-]CC=Cc1nnns1; 303
- [O]CCC1CCC(F)C1: [O-]CCC1CCC(F)C1; 201